Bonds broken and formed (calculated, isolated molecules, 298.15 K, bond dissociation enthalpies in kJ/mol, ±2 kJ/mol):

COCC1=CCC1 + OO → O + COCC1=C(O)CC1; broken H-C in COCC1=CCC1 466.4, O-O in OO 209.5; formed H-O in O 496.4, C-O in COCC1=C(O)CC1 482.8; ΔH 675.9 - 979.2 = -303.3 kJ/mol